Computed positions (Å), molecules relaxed and distorted. Atoms in the order of the SMILES, hydrogens last

COc1cccnc1N:

Relaxed:
atom  x (Å)   y (Å)   z (Å)
C1    1.629   1.428   1.371
O2    0.589   0.471   1.427
C3    0.099   0.043   0.230
C4    0.516   0.457   -1.014
C5    -0.114  -0.085  -2.144
C6    -1.124  -1.003  -1.959
N7    -1.541  -1.412  -0.748
C8    -0.943  -0.912  0.319
N9    -1.322  -1.373  1.557
H10   1.296   2.339   0.870
H11   2.501   1.026   0.851
H12   1.890   1.653   2.399
H13   1.306   1.183   -1.125
H14   0.186   0.212   -3.137
H15   -1.637  -1.439  -2.804
H16   -1.110  -0.772  2.334
H17   -2.226  -1.813  1.573

6.591 eV higher:
atom  x (Å)   y (Å)   z (Å)
C1    1.634   1.408   1.471
O2    0.570   0.498   1.296
C3    0.138   0.104   0.272
C4    0.543   0.354   -0.965
C5    -0.168  -0.134  -2.108
C6    -0.950  -0.851  -1.807
N7    -1.540  -1.418  -0.644
C8    -0.903  -0.844  0.334
N9    -1.247  -1.470  1.592
H10   1.378   2.311   0.854
H11   2.422   1.134   0.992
H12   1.957   1.543   2.405
H13   1.276   1.230   -1.158
H14   0.205   0.178   -3.119
H15   -1.605  -1.447  -2.777
H16   -1.182  -0.815  2.347
H17   -2.337  -1.800  1.531

CC#CCOC(=S)CNC(C)=O:

0.298 eV higher:
atom  x (Å)   y (Å)   z (Å)
C1    2.913   2.471   -4.156
C2    1.755   2.095   -3.353
C3    0.804   1.778   -2.685
C4    -0.362  1.410   -1.899
O5    0.083   0.569   -0.816
C6    -0.834  0.122   0.030
S7    -2.432  0.437   -0.039
C8    -0.146  -0.729  1.064
N9    -1.141  -1.251  2.016
C10   -0.609  -2.047  3.038
C11   -1.659  -2.566  3.987
O12   0.575   -2.310  3.164
H13   3.737   1.783   -3.975
H14   2.670   2.441   -5.215
H15   3.246   3.477   -3.907
H16   -1.091  0.859   -2.491
H17   -0.860  2.284   -1.480
H18   0.394   -1.524  0.543
H19   0.616   -0.117  1.552
H20   -2.038  -1.043  1.919
H21   -1.663  -3.652  3.939
H22   -1.383  -2.277  4.998
H23   -2.657  -2.192  3.762

Relaxed:
atom  x (Å)   y (Å)   z (Å)
C1    2.913   2.471   -4.156
C2    1.755   2.095   -3.353
C3    0.804   1.778   -2.685
C4    -0.362  1.410   -1.899
O5    0.083   0.569   -0.816
C6    -0.834  0.122   0.030
S7    -2.432  0.437   -0.039
C8    -0.146  -0.729  1.064
N9    -1.063  -1.270  2.024
C10   -0.609  -2.047  3.038
C11   -1.659  -2.566  3.987
O12   0.575   -2.310  3.164
H13   3.737   1.783   -3.975
H14   2.670   2.441   -5.215
H15   3.246   3.477   -3.907
H16   -1.091  0.859   -2.491
H17   -0.860  2.284   -1.480
H18   0.394   -1.524  0.543
H19   0.616   -0.117  1.552
H20   -2.038  -1.043  1.919
H21   -1.663  -3.652  3.939
H22   -1.383  -2.277  4.998
H23   -2.657  -2.192  3.762

O=C(O)CCC(=O)/C=C(/O)c1ccncc1:

0.410 eV higher:
atom  x (Å)   y (Å)   z (Å)
O1    1.611   1.615   -1.537
C2    2.362   1.981   -0.684
O3    3.710   1.811   -0.828
C4    2.045   2.556   0.644
C5    0.504   2.500   0.854
C6    -0.003  1.071   0.977
O7    0.800   0.164   1.191
C8    -1.437  0.930   0.848
C9    -1.985  -0.179  0.418
O10   -3.351  -0.234  0.420
C11   -1.382  -1.424  -0.040
C12   -1.777  -2.654  0.435
C13   -1.138  -3.780  -0.088
N14   -0.201  -3.791  -1.023
C15   0.149   -2.555  -1.494
C16   -0.370  -1.362  -1.024
H17   3.875   1.433   -1.701
H18   2.462   3.606   0.650
H19   2.568   2.021   1.428
H20   0.008   3.039   0.061
H21   0.278   3.019   1.850
H22   -2.067  1.827   1.052
H23   -3.668  -1.002  -0.041
H24   -2.463  -2.744  1.202
H25   -1.370  -4.772  0.269
H26   0.917   -2.568  -2.259
H27   -0.055  -0.440  -1.485

Relaxed:
atom  x (Å)   y (Å)   z (Å)
O1    1.609   1.588   -1.518
C2    2.391   1.945   -0.673
O3    3.723   1.844   -0.830
C4    2.031   2.565   0.648
C5    0.537   2.530   0.880
C6    0.026   1.104   0.973
O7    0.795   0.181   1.171
C8    -1.425  0.944   0.822
C9    -2.021  -0.193  0.424
O10   -3.379  -0.233  0.415
C11   -1.352  -1.421  -0.055
C12   -1.741  -2.668  0.430
C13   -1.137  -3.806  -0.091
N14   -0.208  -3.780  -1.047
C15   0.152   -2.577  -1.507
C16   -0.380  -1.379  -1.051
H17   3.867   1.441   -1.695
H18   2.411   3.587   0.650
H19   2.564   2.020   1.424
H20   0.002   3.045   0.081
H21   0.283   3.038   1.814
H22   -2.057  1.800   1.018
H23   -3.663  -1.030  -0.041
H24   -2.479  -2.754  1.217
H25   -1.415  -4.785  0.279
H26   0.905   -2.573  -2.283
H27   -0.039  -0.437  -1.457

C=C[C@@H]1C[C@H]1C(=C)C:

Relaxed:
atom  x (Å)   y (Å)   z (Å)
C1    2.183   -1.333  -1.985
C2    1.567   -0.214  -1.604
C3    1.046   0.064   -0.248
C4    0.852   -1.022  0.770
C5    -0.352  -0.397  0.133
C6    -1.256  0.529   0.860
C7    -1.340  0.568   2.192
C8    -2.065  1.437   -0.018
H9    2.510   -1.469  -3.006
H10   2.383   -2.136  -1.289
H11   1.406   0.570   -2.338
H12   1.308   1.035   0.156
H13   1.092   -2.035  0.486
H14   1.068   -0.776  1.797
H15   -0.833  -0.991  -0.636
H16   -1.995  1.272   2.687
H17   -0.765  -0.102  2.815
H18   -2.661  0.855   -0.724
H19   -2.736  2.065   0.563
H20   -1.409  2.077   -0.611

3.752 eV higher:
atom  x (Å)   y (Å)   z (Å)
C1    2.206   -1.401  -2.021
C2    1.446   -0.153  -1.630
C3    1.107   0.244   -0.191
C4    0.791   -1.019  0.783
C5    -0.217  -0.377  0.018
C6    -1.223  0.505   0.893
C7    -1.373  0.553   2.184
C8    -2.052  1.417   0.054
H9    2.458   -1.418  -3.029
H10   2.416   -2.248  -1.426
H11   1.365   0.569   -2.404
H12   1.284   1.018   0.184
H13   1.077   -2.033  0.557
H14   1.024   -0.835  1.799
H15   -0.787  -0.974  -0.543
H16   -2.049  1.351   2.754
H17   -0.730  -0.076  2.796
H18   -2.710  0.806   -0.776
H19   -2.719  2.042   0.573
H20   -1.423  2.028   -0.656

C[Si](C)(C)OC(=O)CC(=O)O:

5.001 eV higher:
atom  x (Å)   y (Å)   z (Å)
C1    -2.144  0.841   1.426
Si2   -0.738  1.065   0.192
C3    -1.731  1.515   -1.469
C4    0.552   2.026   0.644
O5    -0.441  -0.588  -0.355
C6    0.505   -1.266  0.685
O7    0.544   -0.837  1.874
C8    1.036   -2.533  -0.012
C9    2.195   -1.827  -0.936
O10   2.698   -0.888  -0.916
O11   2.824   -3.148  -1.466
H12   -1.696  0.603   2.302
H13   -3.035  0.138   1.201
H14   -2.658  1.826   1.753
H15   -2.461  0.936   -1.701
H16   -0.840  1.481   -2.194
H17   -2.035  2.554   -1.354
H18   1.314   1.999   -0.157
H19   0.283   3.071   0.655
H20   1.016   1.863   1.571
H21   0.388   -3.057  -0.645
H22   1.446   -3.029  0.826
H23   3.402   -2.720  -2.050

Relaxed:
atom  x (Å)   y (Å)   z (Å)
C1    -2.173  0.870   1.503
Si2   -0.893  1.013   0.169
C3    -1.646  1.546   -1.438
C4    0.528   2.097   0.656
O5    -0.294  -0.533  -0.211
C6    0.434   -1.236  0.655
O7    0.578   -0.945  1.816
C8    1.067   -2.443  0.012
C9    2.191   -2.026  -0.901
O10   2.651   -0.921  -0.989
O11   2.648   -3.075  -1.612
H12   -1.726  0.518   2.432
H13   -2.966  0.179   1.215
H14   -2.632  1.842   1.691
H15   -2.412  0.842   -1.764
H16   -0.889  1.609   -2.219
H17   -2.113  2.527   -1.341
H18   1.311   2.064   -0.102
H19   0.198   3.132   0.760
H20   0.957   1.775   1.604
H21   0.332   -2.995  -0.571
H22   1.470   -3.099  0.779
H23   3.381   -2.743  -2.145

CC(C)[C@@H](CO)CC(C)(C)C:

10.149 eV higher:
atom  x (Å)   y (Å)   z (Å)
C1    -1.065  2.453   0.073
C2    0.456   2.204   -0.475
C3    1.411   2.535   0.542
C4    0.472   0.425   -0.848
C5    1.693   -0.073  -1.344
O6    1.902   0.580   -2.607
C7    0.211   -0.371  0.528
C8    -0.866  -1.552  0.533
C9    -0.446  -2.534  -0.761
C10   -0.743  -2.254  1.941
C11   -2.203  -1.052  0.070
H12   -1.212  1.830   0.997
H13   -1.641  2.102   -0.470
H14   -0.797  3.490   0.214
H15   0.614   2.517   -1.406
H16   1.485   3.675   0.796
H17   1.301   1.852   1.582
H18   2.497   2.198   0.321
H19   -0.358  0.315   -1.287
H20   2.715   0.139   -0.449
H21   1.645   -1.157  -1.604
H22   2.018   1.614   -2.417
H23   -0.185  0.160   1.290
H24   1.171   -0.644  0.884
H25   0.492   -3.033  -0.426
H26   -0.481  -1.919  -1.483
H27   -1.115  -3.329  -0.846
H28   -1.444  -3.162  1.615
H29   -0.792  -1.744  2.650
H30   0.411   -2.764  1.970
H31   -2.161  -0.268  -0.763
H32   -2.719  -0.301  1.037
H33   -2.916  -1.900  0.302

Relaxed:
atom  x (Å)   y (Å)   z (Å)
C1    -0.968  2.430   0.113
C2    0.412   1.988   -0.362
C3    1.484   2.430   0.630
C4    0.448   0.481   -0.670
C5    1.736   0.080   -1.385
O6    1.924   0.725   -2.636
C7    0.264   -0.404  0.575
C8    -0.735  -1.569  0.448
C9    -0.372  -2.495  -0.710
C10   -0.691  -2.367  1.750
C11   -2.153  -1.039  0.248
H12   -1.221  1.984   1.076
H13   -1.741  2.143   -0.602
H14   -1.003  3.513   0.233
H15   0.593   2.508   -1.309
H16   1.425   3.506   0.795
H17   1.351   1.941   1.596
H18   2.491   2.204   0.280
H19   -0.369  0.291   -1.372
H20   2.594   0.250   -0.729
H21   1.710   -0.984  -1.610
H22   2.091   1.654   -2.474
H23   -0.059  0.203   1.424
H24   1.235   -0.822  0.864
H25   0.635   -2.899  -0.588
H26   -0.418  -1.979  -1.670
H27   -1.066  -3.335  -0.751
H28   -1.394  -3.201  1.717
H29   -0.954  -1.737  2.601
H30   0.306   -2.773  1.925
H31   -2.250  -0.476  -0.680
H32   -2.445  -0.385  1.071
H33   -2.863  -1.867  0.208